## Conformers (calculated, isolated molecules, atoms numbered as in the SMILES, hydrogens last, ±0.1 kcal/mol)

### COC(=O)[C@@H]1C[C@@H](OC(C)=O)CO1

conformer: shape | ΔE (kcal/mol)
1: C1-O2-C3-O4 -1°; O2-C3-C5-C6 -85°; C6-C7-O8-C9 -169°; C7-O8-C9-C10 -180° | 0.00
2: C1-O2-C3-O4 -1°; O2-C3-C5-C6 -85°; C6-C7-O8-C9 -78°; C7-O8-C9-C10 -180° | 0.05
3: C1-O2-C3-O4 -1°; O2-C3-C5-C6 78°; C6-C7-O8-C9 -170°; C7-O8-C9-C10 -178° | 0.25
4: C1-O2-C3-O4 -1°; O2-C3-C5-C6 75°; C6-C7-O8-C9 -81°; C7-O8-C9-C10 -180° | 0.55
5: C1-O2-C3-O4 -1°; O2-C3-C5-C6 88°; C6-C7-O8-C9 -174°; C7-O8-C9-C10 177° | 0.95

### COC(=O)[C@@H]1C[C@H](OC(C)=O)CO1

1: C1-O2-C3-O4 -1°; O2-C3-C5-C6 -70°; C6-C7-O8-C9 176°; C7-O8-C9-C10 177° | 0.00
2: C1-O2-C3-O4 -1°; O2-C3-C5-C6 -72°; C6-C7-O8-C9 176°; C7-O8-C9-C10 178° | 0.00
3: C1-O2-C3-O4 2°; O2-C3-C5-C6 114°; C6-C7-O8-C9 173°; C7-O8-C9-C10 178° | 0.26
4: C1-O2-C3-O4 -1°; O2-C3-C5-C6 83°; C6-C7-O8-C9 76°; C7-O8-C9-C10 179° | 2.16
5: C1-O2-C3-O4 -1°; O2-C3-C5-C6 83°; C6-C7-O8-C9 171°; C7-O8-C9-C10 -180° | 2.31

### COC(=O)[C@@H]1C[C@H](SC)CO1

1: C1-O2-C3-O4 -2°; O2-C3-C5-C6 -85°; C6-C7-S8-C9 -53° | 0.00
2: C1-O2-C3-O4 -2°; O2-C3-C5-C6 -82°; C6-C7-S8-C9 174° | 0.07
3: C1-O2-C3-O4 0°; O2-C3-C5-C6 85°; C6-C7-S8-C9 175° | 0.33
4: C1-O2-C3-O4 -1°; O2-C3-C5-C6 -84°; C6-C7-S8-C9 68° | 0.54
5: C1-O2-C3-O4 -2°; O2-C3-C5-C6 77°; C6-C7-S8-C9 -58° | 0.90

### COC(=O)[C@@H]1C[C@@H](c2ccccc2)CO1

1: C1-O2-C3-O4 -1°; O2-C3-C5-C6 -87°; C6-C7-C8-C9 61° | 0.00
2: C1-O2-C3-O4 -1°; O2-C3-C5-C6 -88°; C6-C7-C8-C9 76° | 0.55
3: C1-O2-C3-O4 -1°; O2-C3-C5-C6 -87°; C6-C7-C8-C9 60° | 0.56
4: C1-O2-C3-O4 -1°; O2-C3-C5-C6 -94°; C6-C7-C8-C9 -93° | 0.58
5: C1-O2-C3-O4 -1°; O2-C3-C5-C6 97°; C6-C7-C8-C9 -122° | 0.59